# Bond dissociation enthalpies (calculated, gas phase, 298.15 K, some bonds left out, from a machine-learned potential, ±2 kJ/mol)

## CC#Cc1cc(N)on1

bond	radicals formed	bond dissociation enthalpy (kJ/mol)
C-C	methyl radical, [CH3] + [C]#Cc1cc(N)on1	532.2
C-C	[C]#CC + Nc1c[c]no1	591.3
C-N	CC#Cc1c[c]on1 + amino radical, [NH2]	469.8
C-H	[CH2]C#Cc1cc(N)on1 + hydrogen atom, [H]	374.1
C-H	CC#Cc1[c]c(N)on1 + hydrogen atom, [H]	511.9
N-H	CC#Cc1cc([NH])on1 + hydrogen atom, [H]	363.7

## C1CC2CCSC2C1

bond	radicals formed	bond dissociation enthalpy (kJ/mol)
C-H	[CH]1CC2CCSC2C1 + hydrogen atom, [H]	408.8
C-H	[CH]1CCC2SCCC12 + hydrogen atom, [H]	403.8
C-H	C1C[C]2CCSC2C1 + hydrogen atom, [H]	409.8
C-H	[CH]1CSC2CCCC12 + hydrogen atom, [H]	415.5
C-H	[CH]1CC2CCCC2S1 + hydrogen atom, [H]	384.8
C-H	C1C[C]2SCCC2C1 + hydrogen atom, [H]	387.4
C-H	[CH]1CCC2CCSC12 + hydrogen atom, [H]	405.3

## CS(=O)(=O)C(N)(O)CF

bond	radicals formed	bond dissociation enthalpy (kJ/mol)
C-S	C[S](=O)=O + N[C](O)CF	272.2
C-N	CS(=O)(=O)[C](O)CF + amino radical, [NH2]	354.2
C-O	CS(=O)(=O)[C](N)CF + hydroxyl radical, [OH]	367.7
C-C	CS(=O)(=O)[C](N)O + [CH2]F	342.4
C-F	[CH2]C(N)(O)S(C)(=O)=O + fluorine atom, [F]	461.8
C-H	[CH2]S(=O)(=O)C(N)(O)CF + hydrogen atom, [H]	439.1
N-H	CS(=O)(=O)C([NH])(O)CF + hydrogen atom, [H]	436.4
C-H	CS(=O)(=O)C(N)(O)[CH]F + hydrogen atom, [H]	420.3

## CNCCO

bond	radicals formed	bond dissociation enthalpy (kJ/mol)
C-N	methyl radical, [CH3] + [NH]CCO	341.6
C-N	C[NH] + [CH2]CO	354.5
C-C	[CH2]NC + [CH2]O	338.3
C-O	[CH2]CNC + hydroxyl radical, [OH]	402.5
C-H	[CH2]NCCO + hydrogen atom, [H]	387.8
N-H	C[N]CCO + hydrogen atom, [H]	393.5
C-H	CN[CH]CO + hydrogen atom, [H]	383.1
C-H	CNC[CH]O + hydrogen atom, [H]	391.2
O-H	CNCC[O] + hydrogen atom, [H]	441.8

## N#CC1CCCC(N)C1

bond	radicals formed	bond dissociation enthalpy (kJ/mol)
C-C	[C]#N + NC1C[CH]CCC1	504.0
C-N	N#CC1C[CH]CCC1 + amino radical, [NH2]	363.2
C-H	N#C[C]1CCCC(N)C1 + hydrogen atom, [H]	378.3
C-H	N#CC1[CH]CCC(N)C1 + hydrogen atom, [H]	419.7
C-H	N#CC1C[CH]CC(N)C1 + hydrogen atom, [H]	415.8
C-H	N#CC1CC[CH]C(N)C1 + hydrogen atom, [H]	420.3
C-H	N#CC1CCC[C](N)C1 + hydrogen atom, [H]	381.1
N-H	N#CC1CCCC([NH])C1 + hydrogen atom, [H]	423.2
C-H	N#CC1[CH]C(N)CCC1 + hydrogen atom, [H]	424.1